A distorted molecule: computed positions (Å) and forces (eV/Å, ±0.009); atoms in the order of the SMILES, hydrogens last

# N#C/C=C/[C@H](O)c1ccccc1

Energy above the relaxed shape: 0.420 eV

atom x y z Fx Fy Fz
N1 -3.181 3.177 -2.429 -0.846 1.596 -1.965
C2 -2.873 2.445 -1.615 0.991 -1.288 1.884
C3 -2.420 1.616 -0.551 1.025 -2.323 -1.280
C4 -1.722 0.458 -0.820 -1.814 2.115 1.079
C5 -1.294 -0.486 0.234 1.336 0.328 1.154
O6 -1.738 -0.018 1.507 -1.115 0.991 -1.415
C7 0.237 -0.546 0.243 -0.261 -1.624 -0.258
C8 1.010 0.548 0.596 0.289 0.157 -0.661
C9 2.385 0.466 0.511 1.133 -0.815 0.771
C10 3.045 -0.767 0.224 -3.734 1.729 -0.159
C11 2.272 -1.852 -0.126 -1.137 1.018 0.758
C12 0.868 -1.763 -0.076 0.417 0.779 -0.137
H13 -2.726 1.846 0.429 -0.178 0.299 0.985
H14 -1.509 0.214 -1.826 0.330 -0.283 -0.819
H15 -1.670 -1.488 0.046 -0.170 -0.140 -0.188
H16 -1.354 -0.520 2.193 0.722 -0.903 0.853
H17 0.548 1.481 0.839 -0.255 0.337 0.164
H18 2.997 1.314 0.821 -0.208 -0.134 -0.247
H19 4.055 -0.783 0.241 3.003 -0.252 -0.031
H20 2.730 -2.758 -0.347 0.634 -1.486 -0.419
H21 0.279 -2.633 -0.312 -0.160 -0.099 -0.070